**Conformers, computed (isolated molecules, atoms numbered as in the SMILES, hydrogens last, machine-learned potential, ±0.4 kJ/mol)**

O=C1NC(=O)[C@@H](B(O)O)[C@@H]1CCO

conformer: shape | relative energy (kJ/mol)
1: C4-C6-B7-O8 151°; C6-B7-O8-H16 178°; C6-B7-O9-H17 5°; C6-C10-C11-C12 -169°; C10-C11-C12-O13 -45°; hydrogen bond O9-H···O5 2.03 Å; hydrogen bond O13-H···O1 2.14 Å | 0.00
2: C4-C6-B7-O8 -33°; C6-B7-O8-H16 6°; C6-B7-O9-H17 -179°; C6-C10-C11-C12 66°; C10-C11-C12-O13 -73°; hydrogen bond O8-H···O5 2.01 Å | 0.03
3: C4-C6-B7-O8 161°; C6-B7-O8-H16 9°; C6-B7-O9-H17 -1°; C6-C10-C11-C12 92°; C10-C11-C12-O13 -60°; hydrogen bond O8-H···O13 1.81 Å; hydrogen bond O9-H···O5 1.97 Å | 3.68
4: C4-C6-B7-O8 153°; C6-B7-O8-H16 178°; C6-B7-O9-H17 5°; C6-C10-C11-C12 171°; C10-C11-C12-O13 -179°; hydrogen bond O9-H···O5 2.00 Å | 8.36
5: C4-C6-B7-O8 62°; C6-B7-O8-H16 -179°; C6-B7-O9-H17 180°; C6-C10-C11-C12 169°; C10-C11-C12-O13 -64° | 34.20

CC(C)(C)c1ccc(NS(=O)(=O)c2cc(O)ncn2)c(S)c1

1: C1-C2-C5-C6 61°; C7-C8-N9-S10 58°; C8-N9-S10-O11 165°; N9-S10-C13-C14 -132°; C14-C15-O16-H36 180° | 0.00
2: C1-C2-C5-C6 -121°; C7-C8-N9-S10 57°; C8-N9-S10-O11 166°; N9-S10-C13-C14 -135°; C14-C15-O16-H36 180° | 0.00
3: C1-C2-C5-C6 179°; C7-C8-N9-S10 -59°; C8-N9-S10-O11 61°; N9-S10-C13-C14 132°; C14-C15-O16-H36 -180° | 6.67
4: C1-C2-C5-C6 0°; C7-C8-N9-S10 57°; C8-N9-S10-O11 -62°; N9-S10-C13-C14 -135°; C14-C15-O16-H36 180° | 6.97
5: C1-C2-C5-C6 119°; C7-C8-N9-S10 -59°; C8-N9-S10-O11 -166°; N9-S10-C13-C14 133°; C14-C15-O16-H36 -180° | 6.99

COCCOCN(C)[C@@H]1CCNC1

1: C1-O2-C3-C4 -62°; O2-C3-C4-O5 -44°; C3-C4-O5-C6 -63°; C4-O5-C6-N7 -169°; O5-C6-N7-C8 64°; hydrogen bond N12-H···O2 2.21 Å | 0.00
2: C1-O2-C3-C4 180°; O2-C3-C4-O5 -64°; C3-C4-O5-C6 -76°; C4-O5-C6-N7 -174°; O5-C6-N7-C8 -67° | 4.63
3: C1-O2-C3-C4 69°; O2-C3-C4-O5 64°; C3-C4-O5-C6 -144°; C4-O5-C6-N7 69°; O5-C6-N7-C8 66° | 4.74
4: C1-O2-C3-C4 176°; O2-C3-C4-O5 -72°; C3-C4-O5-C6 172°; C4-O5-C6-N7 68°; O5-C6-N7-C8 66° | 5.02
5: C1-O2-C3-C4 -80°; O2-C3-C4-O5 -177°; C3-C4-O5-C6 -176°; C4-O5-C6-N7 67°; O5-C6-N7-C8 -159° | 10.66

C=C(C)c1cccc(Cc2ccc(OC)cc2)c1

1: C1-C2-C4-C5 27°; C7-C8-C9-C10 137°; C8-C9-C10-C11 123°; C12-C13-O14-C15 0° | 0.00
2: C1-C2-C4-C5 150°; C7-C8-C9-C10 -125°; C8-C9-C10-C11 -126°; C12-C13-O14-C15 -1° | 0.62
3: C1-C2-C4-C5 152°; C7-C8-C9-C10 -48°; C8-C9-C10-C11 116°; C12-C13-O14-C15 0° | 1.05
4: C1-C2-C4-C5 153°; C7-C8-C9-C10 51°; C8-C9-C10-C11 67°; C12-C13-O14-C15 -179° | 1.13
5: C1-C2-C4-C5 148°; C7-C8-C9-C10 -52°; C8-C9-C10-C11 -63°; C12-C13-O14-C15 -1° | 1.79

COC(=O)c1nn[nH]c1OCCS(C)(=O)=O

1: C1-O2-C3-O4 0°; O2-C3-C5-N6 -9°; N8-C9-O10-C11 -116°; C9-O10-C11-C12 62°; O10-C11-C12-S13 61°; hydrogen bond N8-H···O16 2.14 Å | 0.00
2: C1-O2-C3-O4 0°; O2-C3-C5-N6 -9°; N8-C9-O10-C11 -119°; C9-O10-C11-C12 118°; O10-C11-C12-S13 -64°; hydrogen bond N8-H···O16 2.17 Å | 6.95
3: C1-O2-C3-O4 -2°; O2-C3-C5-N6 172°; N8-C9-O10-C11 -105°; C9-O10-C11-C12 72°; O10-C11-C12-S13 51°; hydrogen bond N8-H···O15 1.99 Å | 12.12
4: C1-O2-C3-O4 0°; O2-C3-C5-N6 3°; N8-C9-O10-C11 93°; C9-O10-C11-C12 107°; O10-C11-C12-S13 69° | 13.08
5: C1-O2-C3-O4 0°; O2-C3-C5-N6 -7°; N8-C9-O10-C11 132°; C9-O10-C11-C12 129°; O10-C11-C12-S13 170° | 14.13

C#CC[C@@H](O)Cc1ccc([N+](=O)[O-])cc1

1: C2-C3-C4-O5 -62°; C3-C4-O5-H20 54°; C3-C4-C6-C7 60°; C4-C6-C7-C8 77°; C9-C10-N11-O12 -2° | 0.00
2: C2-C3-C4-O5 58°; C3-C4-O5-H20 -51°; C3-C4-C6-C7 -54°; C4-C6-C7-C8 106°; C9-C10-N11-O12 179° | 1.21
3: C2-C3-C4-O5 58°; C3-C4-O5-H20 -56°; C3-C4-C6-C7 173°; C4-C6-C7-C8 83°; C9-C10-N11-O12 0° | 1.27
4: C2-C3-C4-O5 58°; C3-C4-O5-H20 -52°; C3-C4-C6-C7 65°; C4-C6-C7-C8 73°; C9-C10-N11-O12 179° | 1.43
5: C2-C3-C4-O5 175°; C3-C4-O5-H20 -178°; C3-C4-C6-C7 179°; C4-C6-C7-C8 94°; C9-C10-N11-O12 180° | 1.79